Conformers of C[Si](C)(C)c1ccc2nnc(N)nc2c1, calculated (gas phase, atoms numbered as in the SMILES, hydrogens last, from a machine-learned potential, ±0.1 kcal/mol)

conformer	shape	ΔE (kcal/mol)
1	C1-Si2-C5-C6 -179°; N10-C11-N12-H27 -17°	0.00
2	C1-Si2-C5-C6 0°; N10-C11-N12-H27 165°	0.41